A relaxed molecule: computed positions (Å); atoms in the order of the SMILES, hydrogens last

**O=[N+]([O-])c1ccc([C@H]2N[C@H]2C(F)(F)F)cc1**

Bonds of each atom but hydrogen, with their lengths:
O1: N2 1.222
N2: O1 1.222, O3 1.222, C4 1.469
O3: N2 1.222
C4: N2 1.469, C5 1.386, C16 1.386
C5: C4 1.386, C6 1.387, H17 1.079
C6: C5 1.387, C7 1.392, H18 1.079
C7: C6 1.392, C8 1.490, C15 1.394
C8: C7 1.490, N9 1.463, C10 1.486, H19 1.084
N9: C8 1.463, C10 1.455, H20 1.011
C10: C8 1.486, N9 1.455, C11 1.499, H21 1.083
C11: C10 1.499, F12 1.339, F13 1.339, F14 1.326
F12: C11 1.339
F13: C11 1.339
F14: C11 1.326
C15: C7 1.394, C16 1.387, H22 1.083
C16: C4 1.386, C15 1.387, H23 1.078

Double bond: O1=N2
Aromatic bonds: C4:C5, C4:C16, C5:C6, C6:C7, C7:C15, C15:C16

Angles: O1–N2–O3 125°, O1–N2–C4 118°, O3–N2–C4 118°, N2–C4–C5 119°, N2–C4–C16 119°, C5–C4–C16 122°, C4–C5–C6 119°, C5–C6–C7 120°, C6–C7–C8 121°, C6–C7–C15 120°, C8–C7–C15 119°, C7–C8–N9 118°, C7–C8–C10 125°, N9–C8–C10 59°, C8–N9–C10 61°, C8–C10–N9 60°, C8–C10–C11 123°, N9–C10–C11 117°, C10–C11–F12 110°, C10–C11–F13 110°, C10–C11–F14 114°, F12–C11–F13 107°, F12–C11–F14 108°, F13–C11–F14 108°, C7–C15–C16 121°, C4–C16–C15 118°

atom x y z
O1 0.977 -4.471 -0.770
N2 0.320 -3.693 -1.446
O3 -0.094 -3.926 -2.572
C4 0.002 -2.384 -0.861
C5 0.458 -2.093 0.415
C6 0.154 -0.855 0.962
C7 -0.595 0.069 0.238
C8 -0.958 1.391 0.821
N9 -0.256 1.824 2.029
C10 -0.082 2.591 0.805
C11 1.290 2.604 0.201
F12 1.207 2.828 -1.117
F13 2.018 3.598 0.725
F14 1.961 1.475 0.382
C15 -1.044 -0.254 -1.042
C16 -0.745 -1.485 -1.606
H17 1.037 -2.826 0.955
H18 0.505 -0.588 1.947
H19 -2.014 1.628 0.753
H20 -0.875 2.306 2.667
H21 -0.564 3.556 0.712
H22 -1.626 0.464 -1.606
H23 -1.077 -1.755 -2.595